Conformers, computed (isolated molecules, atoms numbered as in the SMILES, hydrogens last, ±0.4 kJ/mol)

CC#C/C=C\C=C\CC:

{"conformer": "1", "shape": "C4-C5-C6-C7 180°; C6-C7-C8-C9 117°", "delta_e_kj_per_mol": 0.00}
{"conformer": "2", "shape": "C4-C5-C6-C7 180°; C6-C7-C8-C9 -118°", "delta_e_kj_per_mol": 0.01}
{"conformer": "3", "shape": "C4-C5-C6-C7 180°; C6-C7-C8-C9 0°", "delta_e_kj_per_mol": 0.08}
{"conformer": "4", "shape": "C4-C5-C6-C7 18°; C6-C7-C8-C9 121°", "delta_e_kj_per_mol": 13.97}
{"conformer": "5", "shape": "C4-C5-C6-C7 9°; C6-C7-C8-C9 -120°", "delta_e_kj_per_mol": 14.12}

CC#C/C=C/C=C/CO:

{"conformer": "1", "shape": "C4-C5-C6-C7 180°; C6-C7-C8-O9 -120°; C7-C8-O9-H19 55°", "delta_e_kj_per_mol": 0.00}
{"conformer": "2", "shape": "C4-C5-C6-C7 180°; C6-C7-C8-O9 0°; C7-C8-O9-H19 180°", "delta_e_kj_per_mol": 3.39}
{"conformer": "3", "shape": "C4-C5-C6-C7 180°; C6-C7-C8-O9 -126°; C7-C8-O9-H19 -170°", "delta_e_kj_per_mol": 5.20}
{"conformer": "4", "shape": "C4-C5-C6-C7 -180°; C6-C7-C8-O9 -114°; C7-C8-O9-H19 -62°", "delta_e_kj_per_mol": 6.10}
{"conformer": "5", "shape": "C4-C5-C6-C7 -30°; C6-C7-C8-O9 -118°; C7-C8-O9-H19 56°", "delta_e_kj_per_mol": 13.56}

CC#C/C=C/C=C/COC:

{"conformer": "1", "shape": "C4-C5-C6-C7 180°; C6-C7-C8-O9 -122°; C7-C8-O9-C10 70°", "delta_e_kj_per_mol": 0.00}
{"conformer": "2", "shape": "C4-C5-C6-C7 180°; C6-C7-C8-O9 0°; C7-C8-O9-C10 -180°", "delta_e_kj_per_mol": 0.12}
{"conformer": "3", "shape": "C4-C5-C6-C7 180°; C6-C7-C8-O9 -126°; C7-C8-O9-C10 -177°", "delta_e_kj_per_mol": 1.49}
{"conformer": "4", "shape": "C4-C5-C6-C7 -179°; C6-C7-C8-O9 118°; C7-C8-O9-C10 75°", "delta_e_kj_per_mol": 6.30}
{"conformer": "5", "shape": "C4-C5-C6-C7 -30°; C6-C7-C8-O9 125°; C7-C8-O9-C10 -69°", "delta_e_kj_per_mol": 12.88}

CC#C/C=C/C=C\COC:

{"conformer": "1", "shape": "C4-C5-C6-C7 -180°; C6-C7-C8-O9 -117°; C7-C8-O9-C10 72°", "delta_e_kj_per_mol": 0.00}
{"conformer": "2", "shape": "C4-C5-C6-C7 180°; C6-C7-C8-O9 -121°; C7-C8-O9-C10 72°", "delta_e_kj_per_mol": 0.03}
{"conformer": "3", "shape": "C4-C5-C6-C7 -179°; C6-C7-C8-O9 -134°; C7-C8-O9-C10 -178°", "delta_e_kj_per_mol": 1.41}
{"conformer": "4", "shape": "C4-C5-C6-C7 -179°; C6-C7-C8-O9 34°; C7-C8-O9-C10 68°", "delta_e_kj_per_mol": 3.76}
{"conformer": "5", "shape": "C4-C5-C6-C7 -180°; C6-C7-C8-O9 0°; C7-C8-O9-C10 -180°", "delta_e_kj_per_mol": 5.02}